Electron affinities of radicals (calculated, gas phase, 298.15 K, ±2 kJ/mol):

radical: anion | electron affinity (kJ/mol)
- CS(=O)[CH]CC1CC1: CS(=O)[CH-]CC1CC1 | 148
- [CH2]S(=O)CCC1CC1: [CH2-]S(=O)CCC1CC1 | 169
- CP(C)C(O)(C#N)C[CH]C#N: CP(C)C(O)(C#N)C[CH-]C#N | 241
- CP(C)C([O])(C#N)CCC#N: CP(C)C([O-])(C#N)CCC#N | 312